## Calculated bond strengths (gas phase, 298.15 K, ±2 kJ/mol)

### NC(=O)N1CCOC(C2CC2)C1

bond	radicals formed	bond dissociation enthalpy (kJ/mol)
C-H	NC(=O)N1CCOC(C2[CH]C2)C1 + hydrogen atom, [H]	455
C-H	NC(=O)N1CCOC([C]2CC2)C1 + hydrogen atom, [H]	451
N-H	[NH]C(=O)N1CCOC(C2CC2)C1 + hydrogen atom, [H]	446
C-C	NC(=O)N1C[CH]OCC1 + [CH]1CC1	411
C-H	NC(=O)N1C[CH]OC(C2CC2)C1 + hydrogen atom, [H]	405
C-H	NC(=O)N1CCO[C](C2CC2)C1 + hydrogen atom, [H]	396
C-N	amino radical, [NH2] + O=[C]N1CCOC(C2CC2)C1	396
C-H	NC(=O)N1[CH]COC(C2CC2)C1 + hydrogen atom, [H]	389
C-H	NC(=O)N1[CH]C(C2CC2)OCC1 + hydrogen atom, [H]	388
C-N	N[C]=O + C1COC(C2CC2)C[N]1	371

### NC(=O)N1CCOC(Cc2ccccc2)C1

bond	radicals formed	bond dissociation enthalpy (kJ/mol)
C-H	NC(=O)N1CCOC(Cc2cc[c]cc2)C1 + hydrogen atom, [H]	474
C-H	NC(=O)N1CCOC(Cc2[c]cccc2)C1 + hydrogen atom, [H]	472
C-H	NC(=O)N1CCOC(Cc2c[c]ccc2)C1 + hydrogen atom, [H]	471
N-H	[NH]C(=O)N1CCOC(Cc2ccccc2)C1 + hydrogen atom, [H]	450
C-C	[CH2]C1CN(C(N)=O)CCO1 + phenyl radical, [c]1ccccc1	438
C-H	NC(=O)N1C[CH]OC(Cc2ccccc2)C1 + hydrogen atom, [H]	405
C-H	NC(=O)N1CCO[C](Cc2ccccc2)C1 + hydrogen atom, [H]	402
C-N	amino radical, [NH2] + O=[C]N1CCOC(Cc2ccccc2)C1	399
C-H	NC(=O)N1[CH]COC(Cc2ccccc2)C1 + hydrogen atom, [H]	391
C-H	NC(=O)N1[CH]C(Cc2ccccc2)OCC1 + hydrogen atom, [H]	388
C-H	NC(=O)N1CCOC([CH]c2ccccc2)C1 + hydrogen atom, [H]	377
C-N	N[C]=O + c1ccc(CC2C[N]CCO2)cc1	374
C-C	NC(=O)N1C[CH]OCC1 + benzyl radical, [CH2]c1ccccc1	327

### NC(=O)N1CCOC(F)C1

bond	radicals formed	bond dissociation enthalpy (kJ/mol)
C-F	NC(=O)N1C[CH]OCC1 + fluorine atom, [F]	491
N-H	[NH]C(=O)N1CCOC(F)C1 + hydrogen atom, [H]	447
C-H	NC(=O)N1CCO[C](F)C1 + hydrogen atom, [H]	415
C-H	NC(=O)N1C[CH]OC(F)C1 + hydrogen atom, [H]	409
C-N	amino radical, [NH2] + O=[C]N1CCOC(F)C1	398
C-H	NC(=O)N1[CH]COC(F)C1 + hydrogen atom, [H]	389
C-H	NC(=O)N1[CH]C(F)OCC1 + hydrogen atom, [H]	388
C-N	N[C]=O + FC1C[N]CCO1	371

### NC(=O)N1CCOC(S)C1

bond	radicals formed	bond dissociation enthalpy (kJ/mol)
N-H	[NH]C(=O)N1CCOC(S)C1 + hydrogen atom, [H]	450
C-H	NC(=O)N1C[CH]OC(S)C1 + hydrogen atom, [H]	411
C-N	amino radical, [NH2] + O=[C]N1CCOC(S)C1	399
C-H	NC(=O)N1CCO[C](S)C1 + hydrogen atom, [H]	394
C-H	NC(=O)N1[CH]COC(S)C1 + hydrogen atom, [H]	392
C-H	NC(=O)N1[CH]C(S)OCC1 + hydrogen atom, [H]	380
C-N	N[C]=O + SC1C[N]CCO1	373
S-H	NC(=O)N1CCOC([S])C1 + hydrogen atom, [H]	367
C-S	NC(=O)N1C[CH]OCC1 + sulfanyl radical, [SH]	307

### NC(=O)N1CCOCC1

bond	radicals formed	bond dissociation enthalpy (kJ/mol)
N-H	[NH]C(=O)N1CCOCC1 + hydrogen atom, [H]	446
C-H	NC(=O)N1C[CH]OCC1 + hydrogen atom, [H]	405
C-N	amino radical, [NH2] + O=[C]N1CCOCC1	397
C-H	NC(=O)N1[CH]COCC1 + hydrogen atom, [H]	388
C-N	N[C]=O + C1COCC[N]1	370

### NC1CN(F)CCO1

bond	radicals formed	bond dissociation enthalpy (kJ/mol)
N-H	[NH]C1CN(F)CCO1 + hydrogen atom, [H]	432
C-H	NC1CN(F)[CH]CO1 + hydrogen atom, [H]	407
C-H	NC1CN(F)C[CH]O1 + hydrogen atom, [H]	406
C-H	NC1[CH]N(F)CCO1 + hydrogen atom, [H]	406
C-H	N[C]1CN(F)CCO1 + hydrogen atom, [H]	399
C-N	amino radical, [NH2] + FN1C[CH]OCC1	380
F-N	NC1C[N]CCO1 + fluorine atom, [F]	298

### NC1CN(N)CCO1

bond	radicals formed	bond dissociation enthalpy (kJ/mol)
N-H	[NH]C1CN(N)CCO1 + hydrogen atom, [H]	441
C-H	NC1CN(N)[CH]CO1 + hydrogen atom, [H]	409
C-H	NC1CN(N)C[CH]O1 + hydrogen atom, [H]	406
C-H	N[C]1CN(N)CCO1 + hydrogen atom, [H]	405
C-H	NC1[CH]N(N)CCO1 + hydrogen atom, [H]	393
C-N	amino radical, [NH2] + NN1C[CH]OCC1	380
N-H	[NH]N1CCOC(N)C1 + hydrogen atom, [H]	342
N-N	NC1C[N]CCO1 + amino radical, [NH2]	268

### NC1CN([N+](=O)[O-])CCO1

bond	radicals formed	bond dissociation enthalpy (kJ/mol)
N-H	[NH]C1CN([N+](=O)[O-])CCO1 + hydrogen atom, [H]	434
C-H	NC1CN([N+](=O)[O-])C[CH]O1 + hydrogen atom, [H]	408
C-H	NC1CN([N+](=O)[O-])[CH]CO1 + hydrogen atom, [H]	403
C-H	N[C]1CN([N+](=O)[O-])CCO1 + hydrogen atom, [H]	398
C-H	NC1[CH]N([N+](=O)[O-])CCO1 + hydrogen atom, [H]	395
C-N	amino radical, [NH2] + O=[N+]([O-])N1C[CH]OCC1	381
N-N	NC1C[N]CCO1 + O=[N+][O-]	199